Computed bond lengths and angles of C#Cc1cc2c([Si](C)(C)C)c(Cl)nc(N)c2nc1B(O)OC(N)=O (gas phase, atoms numbered as in the SMILES, hydrogens last)

bond: length (Å)
- C1#C2: 1.207
- C2-C3: 1.432
- C3:C4: 1.382
- C4:C5: 1.412
- C5:C6: 1.441
- C6-Si7: 1.900
- Si7-C8: 1.877
- Si7-C9: 1.869
- Si7-C10: 1.868
- C6:C11: 1.384
- C11-Cl12: 1.745
- C11:N13: 1.343
- N13:C14: 1.315
- C14-N15: 1.344
- C14:C16: 1.437
- C16:N17: 1.347
- N17:C18: 1.325
- C18-B19: 1.575
- B19-O20: 1.337
- B19-O21: 1.397
- O21-C22: 1.352
- C22-N23: 1.344
- C22=O24: 1.214
- C18:C3: 1.426
- C16:C5: 1.411

angle: value (degrees)
- C1-C2-C3: 176.5
- C2-C3-C4: 118.2
- C2-C3-C18: 122.1
- C4-C3-C18: 119.7
- C3-C4-C5: 120.9
- C4-C5-C6: 125.1
- C4-C5-C16: 114.5
- C6-C5-C16: 120.3
- C5-C6-Si7: 127.0
- C5-C6-C11: 112.9
- Si7-C6-C11: 120.1
- C6-Si7-C8: 114.7
- C6-Si7-C9: 109.7
- C6-Si7-C10: 110.3